## Conformers, computed (isolated molecules, atoms numbered as in the SMILES, hydrogens last, machine-learned potential, ±0.1 kcal/mol)

### O/N=C/[C@@H]1CCOCC[C@@H](NO)C1

conformer,shape,energy above the lowest (kcal/mol)
1,H14-O1-N2-C3 -180°; N2-C3-C4-C5 11°; C9-C10-N11-O12 -71°; C10-N11-O12-H27 126°,0.00
2,H14-O1-N2-C3 180°; N2-C3-C4-C5 -115°; C9-C10-N11-O12 -70°; C10-N11-O12-H27 128°,0.34
3,H14-O1-N2-C3 178°; N2-C3-C4-C5 146°; C9-C10-N11-O12 -168°; C10-N11-O12-H27 -97°; hydrogen bond O12-H···N2 2.10 Å,0.74
4,H14-O1-N2-C3 179°; N2-C3-C4-C5 -117°; C9-C10-N11-O12 -178°; C10-N11-O12-H27 125°,0.84
5,H14-O1-N2-C3 179°; N2-C3-C4-C5 -109°; C9-C10-N11-O12 180°; C10-N11-O12-H27 125°,1.08

### O/N=C\[C@@H]1CCOCC[C@@H](NO)C1

conformer,shape,energy above the lowest (kcal/mol)
1,H14-O1-N2-C3 176°; N2-C3-C4-C5 -129°; C9-C10-N11-O12 -170°; C10-N11-O12-H27 -115°; hydrogen bond O12-H···O1 1.94 Å,0.00
2,H14-O1-N2-C3 -178°; N2-C3-C4-C5 -78°; C9-C10-N11-O12 -164°; C10-N11-O12-H27 -128°,0.85
3,H14-O1-N2-C3 -178°; N2-C3-C4-C5 -78°; C9-C10-N11-O12 -53°; C10-N11-O12-H27 -125°,1.33
4,H14-O1-N2-C3 179°; N2-C3-C4-C5 70°; C9-C10-N11-O12 -161°; C10-N11-O12-H27 -123°,2.60
5,H14-O1-N2-C3 -178°; N2-C3-C4-C5 -80°; C9-C10-N11-O12 76°; C10-N11-O12-H27 -128°,2.74

### O/N=C\[C@@H]1CCOCC[C@H](NO)C1

conformer,shape,energy above the lowest (kcal/mol)
1,H14-O1-N2-C3 177°; N2-C3-C4-C5 -165°; C9-C10-N11-O12 70°; C10-N11-O12-H27 -125°,0.00
2,H14-O1-N2-C3 -178°; N2-C3-C4-C5 -84°; C9-C10-N11-O12 72°; C10-N11-O12-H27 -128°,0.43
3,H14-O1-N2-C3 177°; N2-C3-C4-C5 -165°; C9-C10-N11-O12 -75°; C10-N11-O12-H27 125°,1.03
4,H14-O1-N2-C3 -178°; N2-C3-C4-C5 -82°; C9-C10-N11-O12 -177°; C10-N11-O12-H27 -123°,1.24
5,H14-O1-N2-C3 -178°; N2-C3-C4-C5 -80°; C9-C10-N11-O12 53°; C10-N11-O12-H27 124°,1.36

### O/N=C/[C@@H]1CCOc2c(NCc3nnc[nH]3)nnnc2O1

conformer,shape,energy above the lowest (kcal/mol)
1,H22-O1-N2-C3 -179°; N2-C3-C4-C5 -5°; C8-C9-N10-C11 -175°; C9-N10-C11-C12 72°; N10-C11-C12-N13 106°; hydrogen bond N16-H···N17 2.22 Å,0.00
2,H22-O1-N2-C3 178°; N2-C3-C4-C5 -110°; C8-C9-N10-C11 -174°; C9-N10-C11-C12 72°; N10-C11-C12-N13 106°; hydrogen bond N16-H···N17 2.22 Å,0.32
3,H22-O1-N2-C3 178°; N2-C3-C4-C5 -112°; C8-C9-N10-C11 178°; C9-N10-C11-C12 -73°; N10-C11-C12-N13 -107°; hydrogen bond N16-H···N17 2.21 Å,0.49
4,H22-O1-N2-C3 180°; N2-C3-C4-C5 -12°; C8-C9-N10-C11 -177°; C9-N10-C11-C12 72°; N10-C11-C12-N13 108°; hydrogen bond N16-H···N17 2.20 Å,2.03